Tautomers, calculated (isolated molecules, 298.15 K, ±2 kJ/mol)

tautomer A: tautomer B | ΔH (A to B) (kJ/mol) | ΔG (A to B) (kJ/mol)
- CC(C)(C)CNC(=O)NCS(C)(=O)=O: CC(C)(C)CNC(O)=NCS(C)(=O)=O | 50 | 53
- CC(C)(C)CNC(=O)NCS(C)(=O)=O: CC(C)(C)CN=C(O)NCS(C)(=O)=O | 73 | 73
- CC(C)(C)CNC(=O)NC[N+](=O)[O-]: CC(C)(C)CN=C(O)NC[N+](=O)[O-] | 67 | 70
- CC(C)(C)CNC(=O)NC[N+](=O)[O-]: CC(C)(C)CNC(=O)NC=[N+]([O-])O | 45 | 42
- CC(C)(C)CNC(=O)NC[N+](=O)[O-]: CC(C)(C)CN=C(O)NC=[N+]([O-])O | 117 | 114
- CC(C)(C)CNC(=O)NC[N+](=O)[O-]: CC(C)(C)CNC(O)=NC[N+](=O)[O-] | 60 | 63